**Bonds broken and formed (calculated, gas phase, 298.15 K, bond dissociation enthalpies in kcal/mol, from a machine-learned potential, ±0.5 kcal/mol)**

C=CCC1C=C1 + bromine, BrBr → hydrogen bromide, Br + C=CCC1C=C1Br; broken H-C in C=CCC1C=C1 107.8, Br-Br in bromine, BrBr 46.0; formed H-Br in hydrogen bromide, Br 87.2, C-Br in C=CCC1C=C1Br 76.8; ΔH 153.8 - 164.0 = -10.2 kcal/mol

C=CCC1C=C1CC(=O)O + water, O → vinyl alcohol, C=CO + CC1C=C1CC(=O)O; broken C-C in C=CCC1C=C1CC(=O)O 96.3, O-H in water, O 118.6; formed C-O in vinyl alcohol, C=CO 109.7, C-H in CC1C=C1CC(=O)O 96.8; ΔH 214.9 - 206.5 = 8.4 kcal/mol

C=CCC1C=C1c1ccc(C#N)cc1 + ammonia, N → N#Cc1ccc(C2=CC2CN)cc1 + ethylene, C=C; broken C-C in C=CCC1C=C1c1ccc(C#N)cc1 96.6, N-H in ammonia, N 107.2; formed C-N in N#Cc1ccc(C2=CC2CN)cc1 82.0, C-H in ethylene, C=C 110.5; ΔH 203.8 - 192.5 = 11.3 kcal/mol

CC#CC1=CC1N + hydrogen, [H][H] → CC#CC1=CC1 + ammonia, N; broken C-N in CC#CC1=CC1N 88.7, H-H in hydrogen, [H][H] 104.1; formed C-H in CC#CC1=CC1 99.3, N-H in ammonia, N 107.2; ΔH 192.8 - 206.5 = -13.7 kcal/mol